Bond strengths, computed (gas phase, 298.15 K, from a machine-learned potential, ±0.6 kcal/mol):

FC(F)(F)c1nc2ccccc2s1:

bond: radicals formed | bond dissociation enthalpy (kcal/mol)
C-F: fluorine atom ([F]) + F[C](F)c1nc2ccccc2s1 | 125.8
C-H: FC(F)(F)c1nc2[c]cccc2s1 + hydrogen atom ([H]) | 115.0
C-H: FC(F)(F)c1nc2ccc[c]c2s1 + hydrogen atom ([H]) | 113.7
C-H: FC(F)(F)c1nc2c[c]ccc2s1 + hydrogen atom ([H]) | 113.5
C-H: FC(F)(F)c1nc2cc[c]cc2s1 + hydrogen atom ([H]) | 113.3
C-C: F[C](F)F + [c]1nc2ccccc2s1 | 104.1

CCCC(O)(C#N)Oc1ccccc1:

C-H: CCCC(O)(C#N)Oc1[c]cccc1 + hydrogen atom ([H]) | 114.9
C-H: CCCC(O)(C#N)Oc1cc[c]cc1 + hydrogen atom ([H]) | 113.4
C-H: CCCC(O)(C#N)Oc1c[c]ccc1 + hydrogen atom ([H]) | 113.0
C-C: CCC[C](O)Oc1ccccc1 + [C]#N | 111.0
O-H: CCCC([O])(C#N)Oc1ccccc1 + hydrogen atom ([H]) | 109.6
C-O: CCCC([O])(O)C#N + phenyl radical ([c]1ccccc1) | 103.2
C-H: [CH2]CCC(O)(C#N)Oc1ccccc1 + hydrogen atom ([H]) | 101.8
C-H: CC[CH]C(O)(C#N)Oc1ccccc1 + hydrogen atom ([H]) | 101.6
C-H: C[CH]CC(O)(C#N)Oc1ccccc1 + hydrogen atom ([H]) | 99.3
C-C: ethyl radical ([CH2]C) + [CH2]C(O)(C#N)Oc1ccccc1 | 92.7
C-C: methyl radical ([CH3]) + [CH2]CC(O)(C#N)Oc1ccccc1 | 90.4
C-O: CCC[C](C#N)Oc1ccccc1 + hydroxyl radical ([OH]) | 88.5
C-C: [CH2]CC + N#C[C](O)Oc1ccccc1 | 83.6
C-O: CCC[C](O)C#N + phenoxy radical ([O]c1ccccc1) | 57.8

C=CCC(O)CC(N)=O:

N-H: C=CCC(O)CC([NH])=O + hydrogen atom ([H]) | 113.6
C-H: [CH]=CCC(O)CC(N)=O + hydrogen atom ([H]) | 111.2
O-H: C=CCC([O])CC(N)=O + hydrogen atom ([H]) | 108.8
C-H: C=[C]CC(O)CC(N)=O + hydrogen atom ([H]) | 107.7
C-C: vinyl radical ([CH]=C) + [CH2]C(O)CC(N)=O | 101.9
C-N: C=CCC(O)C[C]=O + amino radical ([NH2]) | 100.6
C-O: C=CC[CH]CC(N)=O + hydroxyl radical ([OH]) | 99.3
C-H: C=CCC(O)[CH]C(N)=O + hydrogen atom ([H]) | 96.5
C-H: C=CC[C](O)CC(N)=O + hydrogen atom ([H]) | 93.1
C-C: [CH2]C(O)CC=C + N[C]=O | 90.5
C-H: C=C[CH]C(O)CC(N)=O + hydrogen atom ([H]) | 88.5
C-C: C=CC[CH]O + [CH2]C(N)=O | 85.8
C-C: allyl radical ([CH2]C=C) + NC(=O)C[CH]O | 71.8

N#Cc1cnc2ccc(N=CN3CC(CO)C3)cc2c1:

C-C: [C]#N + OCC1CN(C=Nc2ccc3nc[c]cc3c2)C1 | 133.9
C-H: N#Cc1cnc2[c]cc(N=CN3CC(CO)C3)cc2c1 + hydrogen atom ([H]) | 115.0
C-H: N#Cc1cnc2c[c]c(N=CN3CC(CO)C3)cc2c1 + hydrogen atom ([H]) | 114.2
C-H: N#Cc1[c]c2cc(N=CN3CC(CO)C3)ccc2nc1 + hydrogen atom ([H]) | 113.9
C-H: N#Cc1cnc2ccc(N=CN3CC(CO)C3)[c]c2c1 + hydrogen atom ([H]) | 113.6
C-H: N#Cc1[c]nc2ccc(N=CN3CC(CO)C3)cc2c1 + hydrogen atom ([H]) | 107.5
O-H: N#Cc1cnc2ccc(N=CN3CC(C[O])C3)cc2c1 + hydrogen atom ([H]) | 105.7
C-H: N#Cc1cnc2ccc(N=CN3C[C](CO)C3)cc2c1 + hydrogen atom ([H]) | 102.4
C-N: N#Cc1cnc2cc[c]cc2c1 + [N]=CN1CC(CO)C1 | 100.1
C-H: N#Cc1cnc2ccc(N=[C]N3CC(CO)C3)cc2c1 + hydrogen atom ([H]) | 99.5
C-N: [CH]=Nc1ccc2ncc(C#N)cc2c1 + OCC1C[N]C1 | 95.5
C-H: N#Cc1cnc2ccc(N=CN3CC([CH]O)C3)cc2c1 + hydrogen atom ([H]) | 95.1
C-O: [CH2]C1CN(C=Nc2ccc3ncc(C#N)cc3c2)C1 + hydroxyl radical ([OH]) | 93.9
C-H: N#Cc1cnc2ccc(N=CN3[CH]C(CO)C3)cc2c1 + hydrogen atom ([H]) | 93.0
C-C: N#Cc1cnc2ccc(N=CN3C[CH]C3)cc2c1 + [CH2]O | 89.3

CC(=O)NCC(=O)OC(=O)CC(N)=O:

N-H: CC(=O)NCC(=O)OC(=O)CC([NH])=O + hydrogen atom ([H]) | 114.0
N-H: CC(=O)[N]CC(=O)OC(=O)CC(N)=O + hydrogen atom ([H]) | 111.9
C-N: CC(=O)NCC(=O)OC(=O)C[C]=O + amino radical ([NH2]) | 101.1
C-H: [CH2]C(=O)NCC(=O)OC(=O)CC(N)=O + hydrogen atom ([H]) | 98.3
C-N: acetyl radical (C[C]=O) + [NH]CC(=O)OC(=O)CC(N)=O | 97.7
C-H: CC(=O)NCC(=O)OC(=O)[CH]C(N)=O + hydrogen atom ([H]) | 97.6
C-O: CC(=O)NC[C]=O + NC(=O)CC([O])=O | 92.9
C-O: CC(=O)NCC([O])=O + NC(=O)C[C]=O | 92.5
C-N: CC([NH])=O + [CH2]C(=O)OC(=O)CC(N)=O | 92.4
C-C: methyl radical ([CH3]) + NC(=O)CC(=O)OC(=O)CN[C]=O | 90.2
C-C: CC(=O)NCC(=O)O[C]=O + [CH2]C(N)=O | 88.2
C-C: [CH2]NC(C)=O + NC(=O)CC(=O)O[C]=O | 84.8
C-H: CC(=O)N[CH]C(=O)OC(=O)CC(N)=O + hydrogen atom ([H]) | 83.2
C-C: [CH2]C(=O)OC(=O)CNC(C)=O + N[C]=O | 83.1